Tautomers, computed (isolated molecules, 298.15 K, from a machine-learned potential, ±0.7 kcal/mol):

tautomer A: tautomer B | ΔH (A to B) (kcal/mol) | ΔG (A to B) (kcal/mol)
CSCOc1n[nH]c2c1C=C(N=N)NN2: CSCOc1[nH]nc2nnc(NN)cc12 | -11.2 | -10.9
CSCOc1nnc2[nH]nc(NN)cc1-2: CSCOc1[nH]nc2nnc(NN)cc12 | -1.7 | -1.1
CSCOc1nnc2[nH][nH]c(=NN)cc1-2: CSCOc1[nH]nc2nnc(NN)cc12 | -13.0 | -12.2
CSCOC1=C2C=C(N=N)NN=C2NN1: CSCOc1[nH]nc2nnc(NN)cc12 | -21.2 | -20.9
CS(=O)(=O)c1ccc2[nH]c(Cl)nc2c1: CS(=O)(=O)c1ccc2nc(Cl)[nH]c2c1 | -0.2 | -0.2